A relaxed molecule, calculated positions (nm). Atoms in no particular order

{"atoms": ["H", "O", "C", "H", "C", "H", "H", "H", "O", "C", "H", "H", "C", "H", "H", "C", "N", "O"],
 "positions": [[-0.2291, -0.0345, -0.0071], [0.2193, -0.0874, -0.1379], [-0.0459, 0.1836, 0.082], [-0.0853, 0.2326, 0.171], [-0.1818, -0.1079, -0.071], [0.0117, -0.1557, -0.1639], [0.0754, 0.0423, 0.1894], [0.3131, -0.0674, -0.1474], [0.2556, 0.0578, 0.0299], [-0.0035, 0.0415, 0.1147], [-0.0858, -0.0175, 0.1543], [-0.123, 0.1851, 0.0051], [-0.0364, -0.1168, -0.0756], [0.0397, 0.2407, 0.0465], [-0.2401, -0.141, -0.1561], [0.1797, -0.0141, -0.0311], [0.0479, -0.0295, -0.002], [-0.1111, -0.2121, -0.0011]]}

Bonds of each atom but hydrogen, with their lengths:
O2: H8 0.0964, C16 0.1355
C3: H4 0.1090, C10 0.1519, H12 0.1089, H14 0.1088
C5: H1 0.1082, C13 0.1457, H15 0.1083, O18 0.1440
O9: C16 0.1210
C10: C3 0.1519, H7 0.1087, H11 0.1087, N17 0.1460
C13: C5 0.1457, H6 0.1078, N17 0.1419, O18 0.1422
C16: O2 0.1355, O9 0.1210, N17 0.1358
N17: C10 0.1460, C13 0.1419, C16 0.1358
O18: C5 0.1440, C13 0.1422

Double bond: O9=C16

SMILES: CCN(C(=O)O)[C@@H]1CO1

Atoms in the order of the SMILES: C3, C10, N17, C16, O9, O2, C13, C5, O18